# Calculated deprotonation enthalpies (gas phase, 298.15 K, machine-learned potential, ±2 kJ/mol)

## NCC1CCCC1CO

ion formed,atom,deprotonation enthalpy (kJ/mol)
NCC1CCCC1C[O-],O,1547.2

## O=Cc1cccnc1N[N+](=O)[O-]

ion formed,atom,deprotonation enthalpy (kJ/mol)
O=Cc1cccnc1[N-][N+](=O)[O-],N,1366.4

## CC(=O)C=CCC(=O)O

ion formed,atom,deprotonation enthalpy (kJ/mol)
CC(=O)C=C[CH-]C(=O)O,C,1398.2
CC(=O)C=CCC(=O)[O-],O,1400.2